## Computed bond lengths and angles (gas phase, atoms numbered as in the SMILES, hydrogens last)

### C=C[C@]1(C(=O)OCNC)C[C@H](O)C[C@H](O)[C@@H]1F

bond: length (Å)
- C1=C2: 1.331
- C2-C3: 1.513
- C3-C4: 1.526
- C4=O5: 1.207
- C4-O6: 1.336
- O6-C7: 1.476
- C7-N8: 1.406
- N8-C9: 1.453
- C3-C10: 1.537
- C10-C11: 1.523
- C11-O12: 1.418
- C11-C13: 1.522
- C13-C14: 1.522
- C14-O15: 1.413
- C14-C16: 1.517
- C16-F17: 1.403
- C16-C3: 1.535
- C1-H18: 1.080
- C1-H19: 1.082
- C2-H20: 1.083
- C7-H21: 1.086
- C7-H22: 1.085
- N8-H23: 1.009
- C9-H24: 1.094
- C9-H25: 1.087
- C9-H26: 1.089
- C10-H27: 1.088
- C10-H28: 1.094
- C11-H29: 1.091
- O12-H30: 0.960
- C13-H31: 1.089
- C13-H32: 1.095
- C14-H33: 1.092
- O15-H34: 0.961
- C16-H35: 1.087

angle: value (degrees)
- C1-C2-C3: 126.0
- C2-C3-C4: 108.7
- C2-C3-C10: 109.0
- C2-C3-C16: 109.4
- C4-C3-C10: 110.0
- C4-C3-C16: 109.8
- C10-C3-C16: 109.8
- C3-C4-O5: 123.9
- C3-C4-O6: 112.3
- O5-C4-O6: 123.8
- C4-O6-C7: 114.6
- O6-C7-N8: 115.1
- C7-N8-C9: 115.7
- C3-C10-C11: 112.9

### C=C[C@]1(C(=O)OCNC)C[C@H](O)C[C@@H](O)[C@H]1F

bond: length (Å)
- C1=C2: 1.332
- C2-C3: 1.520
- C3-C4: 1.526
- C4=O5: 1.206
- C4-O6: 1.334
- O6-C7: 1.444
- C7-N8: 1.422
- N8-C9: 1.454
- C3-C10: 1.538
- C10-C11: 1.522
- C11-O12: 1.426
- C11-C13: 1.518
- C13-C14: 1.521
- C14-O15: 1.415
- C14-C16: 1.518
- C16-F17: 1.404
- C16-C3: 1.529
- C1-H18: 1.080
- C1-H19: 1.083
- C2-H20: 1.082
- C7-H21: 1.095
- C7-H22: 1.087
- N8-H23: 1.007
- C9-H24: 1.088
- C9-H25: 1.087
- C9-H26: 1.096
- C10-H27: 1.091
- C10-H28: 1.091
- C11-H29: 1.094
- O12-H30: 0.960
- C13-H31: 1.092
- C13-H32: 1.089
- C14-H33: 1.089
- O15-H34: 0.961
- C16-H35: 1.088

angle: value (degrees)
- C1-C2-C3: 123.7
- C2-C3-C4: 107.3
- C2-C3-C10: 112.1
- C2-C3-C16: 109.9
- C4-C3-C10: 108.6
- C4-C3-C16: 109.0
- C10-C3-C16: 109.9
- C3-C4-O5: 124.4
- C3-C4-O6: 111.6
- O5-C4-O6: 124.0
- C4-O6-C7: 114.9
- O6-C7-N8: 106.7
- C7-N8-C9: 114.0
- C3-C10-C11: 113.2

### C=C[C@]1([C@H](C(=O)S(C)(=O)=O)n2nnnc2F)C[C@@]2(/C=N/O)C[C@H]21

bond: length (Å)
- C1=C2: 1.331
- C2-C3: 1.503
- C3-C4: 1.536
- C4-C5: 1.528
- C5=O6: 1.194
- C5-S7: 1.856
- S7-C8: 1.759
- S7=O9: 1.434
- S7=O10: 1.431
- C4-N11: 1.449
- N11:N12: 1.352
- N12:N13: 1.289
- N13:N14: 1.362
- N14:C15: 1.298
- C15-F16: 1.302
- C3-C17: 1.563
- C17-C18: 1.524
- C18-C19: 1.458
- C19=N20: 1.275
- N20-O21: 1.402
- C18-C22: 1.499
- C22-C23: 1.496
- C23-C3: 1.533
- C15:N11: 1.334
- C23-C18: 1.538
- C1-H24: 1.081
- C1-H25: 1.080
- C2-H26: 1.084
- C4-H27: 1.093
- C8-H28: 1.087
- C8-H29: 1.086
- C8-H30: 1.088
- C17-H31: 1.084
- C17-H32: 1.090
- C19-H33: 1.088
- O21-H34: 0.959
- C22-H35: 1.081
- C22-H36: 1.083
- C23-H37: 1.079

angle: value (degrees)
- C1-C2-C3: 125.8
- C2-C3-C4: 111.0
- C2-C3-C17: 115.1
- C2-C3-C23: 111.8
- C4-C3-C17: 114.6
- C4-C3-C23: 113.3
- C17-C3-C23: 89.5
- C3-C4-C5: 113.4
- C3-C4-N11: 113.2
- C5-C4-N11: 106.7
- C4-C5-O6: 126.0
- C4-C5-S7: 114.8
- O6-C5-S7: 119.1
- C5-S7-C8: 102.2

### C=C[C@]1(C(C)(C)C)CCCC[C@H]1C(=O)OC

bond: length (Å)
- C1=C2: 1.332
- C2-C3: 1.520
- C3-C4: 1.586
- C4-C5: 1.533
- C4-C6: 1.533
- C4-C7: 1.534
- C3-C8: 1.540
- C8-C9: 1.530
- C9-C10: 1.524
- C10-C11: 1.524
- C11-C12: 1.543
- C12-C13: 1.510
- C13=O14: 1.206
- C13-O15: 1.349
- O15-C16: 1.431
- C12-C3: 1.559
- C1-H17: 1.081
- C1-H18: 1.081
- C2-H19: 1.086
- C5-H20: 1.088
- C5-H21: 1.091
- C5-H22: 1.089
- C6-H23: 1.091
- C6-H24: 1.090
- C6-H25: 1.089
- C7-H26: 1.091
- C7-H27: 1.088
- C7-H28: 1.088
- C8-H29: 1.090
- C8-H30: 1.090
- C9-H31: 1.091
- C9-H32: 1.091
- C10-H33: 1.091
- C10-H34: 1.089
- C11-H35: 1.092
- C11-H36: 1.092
- C12-H37: 1.089
- C16-H38: 1.084
- C16-H39: 1.087
- C16-H40: 1.088

angle: value (degrees)
- C1-C2-C3: 127.6
- C2-C3-C4: 107.1
- C2-C3-C8: 111.3
- C2-C3-C12: 104.5
- C4-C3-C8: 111.5
- C4-C3-C12: 113.1
- C8-C3-C12: 109.2
- C3-C4-C5: 110.3
- C3-C4-C6: 110.9
- C3-C4-C7: 113.9
- C5-C4-C6: 107.7
- C5-C4-C7: 106.6
- C6-C4-C7: 107.2
- C3-C8-C9: 113.9

### C=C[C@]1(C(C)(C)C)CCCC[C@@H]1C(=O)OC

bond: length (Å)
- C1=C2: 1.333
- C2-C3: 1.515
- C3-C4: 1.587
- C4-C5: 1.533
- C4-C6: 1.534
- C4-C7: 1.533
- C3-C8: 1.544
- C8-C9: 1.527
- C9-C10: 1.520
- C10-C11: 1.519
- C11-C12: 1.536
- C12-C13: 1.510
- C13=O14: 1.207
- C13-O15: 1.348
- O15-C16: 1.431
- C12-C3: 1.563
- C1-H17: 1.081
- C1-H18: 1.082
- C2-H19: 1.083
- C5-H20: 1.091
- C5-H21: 1.090
- C5-H22: 1.089
- C6-H23: 1.089
- C6-H24: 1.088
- C6-H25: 1.091
- C7-H26: 1.091
- C7-H27: 1.090
- C7-H28: 1.088
- C8-H29: 1.093
- C8-H30: 1.088
- C9-H31: 1.091
- C9-H32: 1.091
- C10-H33: 1.094
- C10-H34: 1.091
- C11-H35: 1.092
- C11-H36: 1.092
- C12-H37: 1.090
- C16-H38: 1.084
- C16-H39: 1.088
- C16-H40: 1.087

angle: value (degrees)
- C1-C2-C3: 126.7
- C2-C3-C4: 108.8
- C2-C3-C8: 111.2
- C2-C3-C12: 109.6
- C4-C3-C8: 109.6
- C4-C3-C12: 111.8
- C8-C3-C12: 105.9
- C3-C4-C5: 110.4
- C3-C4-C6: 112.1
- C3-C4-C7: 112.1
- C5-C4-C6: 106.4
- C5-C4-C7: 107.7
- C6-C4-C7: 107.9
- C3-C8-C9: 114.8